**Computed effects of one substituent (isolated molecules, 298.15 K, ±2 kJ/mol)**

**Bond dissociation enthalpy**

substituent	molecule	product	bond dissociation enthalpy (kJ/mol)
H	COCOCCCl	[CH2]OC + [O]CCCl	371.8
trimethylsilyl	C[Si](C)(C)COCOCCCl	[CH2]OC[Si](C)(C)C + [O]CCCl	373.4
4-methoxyphenyl	COc1ccc(COCOCCCl)cc1	[CH2]OCc1ccc(OC)cc1 + [O]CCCl	373.5
2-thienyl	ClCCOCOCc1cccs1	[O]CCCl + [CH2]OCc1cccs1	377.1
trifluoromethyl	FC(F)(F)COCOCCCl	[CH2]OCC(F)(F)F + [O]CCCl	378.0
bromo	ClCCOCOCBr	[O]CCCl + [CH2]OCBr	378.4
phenoxy	ClCCOCOCOc1ccccc1	[O]CCCl + [CH2]OCOc1ccccc1	378.6
acetamido	CC(=O)NCOCOCCCl	[CH2]OCNC(C)=O + [O]CCCl	378.9

substituent	molecule	product	bond dissociation enthalpy (kJ/mol)
carbamoyl	NC(=O)N1CCC(N)CC1=O	NC(=O)N1C[CH]C(N)CC1=O + [H]	416.7
acetamido	CC(=O)NN1CCC(N)CC1=O	CC(=O)NN1C[CH]C(N)CC1=O + [H]	416.9
phenyl	NC1CCN(c2ccccc2)C(=O)C1	NC1[CH]CN(c2ccccc2)C(=O)C1 + [H]	417.8
methoxycarbonyl	COC(=O)N1CCC(N)CC1=O	COC(=O)N1C[CH]C(N)CC1=O + [H]	418.9
vinyl	C=CN1CCC(N)CC1=O	C=CN1C[CH]C(N)CC1=O + [H]	419.1
methyl	CN1CCC(N)CC1=O	CN1C[CH]C(N)CC1=O + [H]	419.4
ethyl	CCN1CCC(N)CC1=O	CCN1C[CH]C(N)CC1=O + [H]	419.6
benzyl	NC1CCN(Cc2ccccc2)C(=O)C1	NC1[CH]CN(Cc2ccccc2)C(=O)C1 + [H]	419.6
acetyl	CC(=O)N1CCC(N)CC1=O	CC(=O)N1C[CH]C(N)CC1=O + [H]	419.9
aminomethyl	NCN1CCC(N)CC1=O	NCN1C[CH]C(N)CC1=O + [H]	420.2
H	NC1CCNC(=O)C1	NC1[CH]CNC(=O)C1 + [H]	420.3
methylthio	CSN1CCC(N)CC1=O	CSN1C[CH]C(N)CC1=O + [H]	420.8
mercapto	NC1CCN(S)C(=O)C1	NC1[CH]CN(S)C(=O)C1 + [H]	420.9
formyl	NC1CCN(C=O)C(=O)C1	NC1[CH]CN(C=O)C(=O)C1 + [H]	421.1
isopropyl	CC(C)N1CCC(N)CC1=O	CC(C)N1C[CH]C(N)CC1=O + [H]	421.3
dimethylamino	CN(C)N1CCC(N)CC1=O	CN(C)N1C[CH]C(N)CC1=O + [H]	421.4
cyclopropyl	NC1CCN(C2CC2)C(=O)C1	NC1[CH]CN(C2CC2)C(=O)C1 + [H]	421.8
tert-butyl	CC(C)(C)N1CCC(N)CC1=O	CC(C)(C)N1C[CH]C(N)CC1=O + [H]	421.9
carboxy	NC1CCN(C(=O)O)C(=O)C1	NC1[CH]CN(C(=O)O)C(=O)C1 + [H]	422.0
hydroxymethyl	NC1CCN(CO)C(=O)C1	NC1[CH]CN(CO)C(=O)C1 + [H]	422.1
ethynyl	C#CN1CCC(N)CC1=O	C#CN1C[CH]C(N)CC1=O + [H]	422.4
amino	NC1CCN(N)C(=O)C1	NC1[CH]CN(N)C(=O)C1 + [H]	422.8
methylsulfonyl	CS(=O)(=O)N1CCC(N)CC1=O	CS(=O)(=O)N1C[CH]C(N)CC1=O + [H]	422.9
hydroxy	NC1CCN(O)C(=O)C1	NC1[CH]CN(O)C(=O)C1 + [H]	423.4
trifluoromethyl	NC1CCN(C(F)(F)F)C(=O)C1	NC1[CH]CN(C(F)(F)F)C(=O)C1 + [H]	423.7
cyano	N#CN1CCC(N)CC1=O	N#CN1C[CH]C(N)CC1=O + [H]	423.8
methoxy	CON1CCC(N)CC1=O	CON1C[CH]C(N)CC1=O + [H]	424.3
chloro	NC1CCN(Cl)C(=O)C1	NC1[CH]CN(Cl)C(=O)C1 + [H]	424.5
bromo	NC1CCN(Br)C(=O)C1	NC1[CH]CN(Br)C(=O)C1 + [H]	424.6
acetoxy	CC(=O)ON1CCC(N)CC1=O	CC(=O)ON1C[CH]C(N)CC1=O + [H]	425.3
nitro	NC1CCN([N+](=O)[O-])C(=O)C1	NC1[CH]CN([N+](=O)[O-])C(=O)C1 + [H]	426.3
fluoro	NC1CCN(F)C(=O)C1	NC1[CH]CN(F)C(=O)C1 + [H]	427.7

**Proton affinity**

substituent	molecule	product	proton affinity (kJ/mol)
nitro	O=[N+]([O-])c1cnc([N+](=O)[O-])cn1	O=[N+]([O-])c1c[nH+]c([N+](=O)[O-])cn1	771.5
cyano	N#Cc1cnc([N+](=O)[O-])cn1	N#Cc1c[nH+]c([N+](=O)[O-])cn1	773.6
trifluoromethyl	O=[N+]([O-])c1cnc(C(F)(F)F)cn1	O=[N+]([O-])c1cnc(C(F)(F)F)c[nH+]1	788.4
fluoro	O=[N+]([O-])c1cnc(F)cn1	O=[N+]([O-])c1cnc(F)c[nH+]1	794.9
methylsulfonyl	CS(=O)(=O)c1cnc([N+](=O)[O-])cn1	CS(=O)(=O)c1c[nH+]c([N+](=O)[O-])cn1	800.9
chloro	O=[N+]([O-])c1cnc(Cl)cn1	O=[N+]([O-])c1cnc(Cl)c[nH+]1	804.8
formyl	O=Cc1cnc([N+](=O)[O-])cn1	O=Cc1c[nH+]c([N+](=O)[O-])cn1	805.4
carboxy	O=C(O)c1cnc([N+](=O)[O-])cn1	O=C(O)c1c[nH+]c([N+](=O)[O-])cn1	805.9
bromo	O=[N+]([O-])c1cnc(Br)cn1	O=[N+]([O-])c1cnc(Br)c[nH+]1	808.3
H	O=[N+]([O-])c1cnccn1	O=[N+]([O-])c1cncc[nH+]1	819.6
acetyl	CC(=O)c1cnc([N+](=O)[O-])cn1	CC(=O)c1c[nH+]c([N+](=O)[O-])cn1	820.6
carbamoyl	NC(=O)c1cnc([N+](=O)[O-])cn1	NC(=O)c1c[nH+]c([N+](=O)[O-])cn1	821.9
ethynyl	C#Cc1cnc([N+](=O)[O-])cn1	C#Cc1c[nH+]c([N+](=O)[O-])cn1	823.2
methoxycarbonyl	COC(=O)c1cnc([N+](=O)[O-])cn1	COC(=O)c1c[nH+]c([N+](=O)[O-])cn1	824.1
hydroxy	O=[N+]([O-])c1cnc(O)cn1	O=[N+]([O-])c1cnc(O)c[nH+]1	828.5
mercapto	O=[N+]([O-])c1cnc(S)cn1	O=[N+]([O-])c1cnc(S)c[nH+]1	830.1
acetoxy	CC(=O)Oc1cnc([N+](=O)[O-])cn1	CC(=O)Oc1c[nH+]c([N+](=O)[O-])cn1	836.6
vinyl	C=Cc1cnc([N+](=O)[O-])cn1	C=Cc1c[nH+]c([N+](=O)[O-])cn1	841.8
ethyl	CCc1cnc([N+](=O)[O-])cn1	CCc1c[nH+]c([N+](=O)[O-])cn1	842.6
hydroxymethyl	O=[N+]([O-])c1cnc(CO)cn1	O=[N+]([O-])c1cnc(CO)c[nH+]1	846.1
methoxy	COc1cnc([N+](=O)[O-])cn1	COc1c[nH+]c([N+](=O)[O-])cn1	846.3
isopropyl	CC(C)c1cnc([N+](=O)[O-])cn1	CC(C)c1c[nH+]c([N+](=O)[O-])cn1	846.3
methylthio	CSc1cnc([N+](=O)[O-])cn1	CSc1c[nH+]c([N+](=O)[O-])cn1	849.3
tert-butyl	CC(C)(C)c1cnc([N+](=O)[O-])cn1	CC(C)(C)c1c[nH+]c([N+](=O)[O-])cn1	852.1
cyclopropyl	O=[N+]([O-])c1cnc(C2CC2)cn1	O=[N+]([O-])c1cnc(C2CC2)c[nH+]1	853.2
phenyl	O=[N+]([O-])c1cnc(-c2ccccc2)cn1	O=[N+]([O-])c1cnc(-c2ccccc2)c[nH+]1	854.8
benzyl	O=[N+]([O-])c1cnc(Cc2ccccc2)cn1	O=[N+]([O-])c1cnc(Cc2ccccc2)c[nH+]1	856.4
aminomethyl	NCc1cnc([N+](=O)[O-])cn1	NCc1c[nH+]c([N+](=O)[O-])cn1	856.8
amino	Nc1cnc([N+](=O)[O-])cn1	Nc1c[nH+]c([N+](=O)[O-])cn1	858.2
dimethylamino	CN(C)c1cnc([N+](=O)[O-])cn1	CN(C)c1c[nH+]c([N+](=O)[O-])cn1	885.1